**Electron affinities of radicals (calculated, gas phase, 298.15 K, machine-learned potential, ±0.6 kcal/mol)**

radical	anion	electron affinity (kcal/mol)
CON1CCC(N(C)C)[CH]C1=O	CON1CCC(N(C)C)[CH-]C1=O	42.4
C=CC(O)c1snnc1C[N]c1ccncn1	C=CC(O)c1snnc1C[N-]c1ccncn1	80.4
C=CC([O])c1snnc1CNc1ccncn1	C=CC([O-])c1snnc1CNc1ccncn1	89.6